Distorted molecules, calculated positions (pm) and forces (nN, ±0.014). Atoms in the order of the SMILES, hydrogens last

C=C/C=C(/C(=O)CC#N)S(C)(=O)=O

Energy above the relaxed shape: 309 zJ

22
positions, forces
C -202.4 -209.4 209.5 -7.130 -12.607 11.724
C -142.4 -173.3 109.8 10.371 4.155 -14.336
C -119.4 -30.6 86.8 1.879 0.072 -4.939
C -51.7 32.4 -19.0 -2.368 0.820 3.754
C -57.3 188.5 -10.7 -0.247 -1.751 -0.752
O -150.6 244.5 41.2 -0.131 -0.527 0.328
C 51.2 274.4 -71.9 1.155 -4.836 -4.125
C 185.3 224.9 -31.6 -11.270 5.048 -4.791
N 278.1 195.0 19.9 10.086 -3.539 4.974
S 28.0 -55.1 -149.4 1.011 -3.498 2.303
C 174.4 -122.4 -72.0 -0.045 2.397 4.640
O 78.7 38.4 -243.1 -0.483 1.384 -1.691
O -56.0 -167.3 -185.8 0.587 1.680 -0.151
H -239.2 -158.9 294.1 -0.730 2.114 0.654
H -219.0 -328.2 228.2 0.742 4.531 -0.885
H -86.6 -241.0 31.1 -2.814 1.691 2.819
H -172.6 33.9 150.3 -0.581 1.571 1.517
H 26.3 371.3 -47.1 0.236 3.410 1.246
H 40.5 263.5 -185.7 0.421 0.151 2.475
H 148.8 -191.2 13.6 -0.040 1.251 -1.400
H 236.1 -32.4 -28.0 -1.699 -3.014 -1.783
H 225.9 -180.0 -143.9 1.054 -0.506 -1.580

CP(C)c1cc(OC(F)(F)F)no1

Energy above the relaxed shape: 213 zJ

20
positions, forces
C -252.3 172.8 37.3 0.850 -0.780 7.050
P -155.2 60.8 166.8 -1.220 -0.167 -3.329
C -46.0 183.4 243.9 6.704 -4.619 -5.181
C -41.4 -17.4 40.5 -0.767 6.097 2.982
C -1.6 -140.6 26.5 1.778 -5.233 -4.385
C 88.3 -140.0 -89.2 -1.778 9.111 3.747
O 144.9 -244.9 -141.4 2.843 -2.664 -2.184
C 242.6 -226.7 -243.2 -2.360 -2.079 2.504
F 277.8 -353.0 -278.5 0.037 3.058 0.664
F 343.1 -155.9 -197.2 0.282 -0.966 -0.720
F 185.1 -166.3 -342.1 0.483 0.360 -1.696
N 111.1 -6.7 -119.7 1.721 -6.008 -2.077
O 33.2 66.4 -40.0 -2.278 -0.359 1.503
H -317.0 232.4 105.8 0.223 -0.600 -1.457
H -302.9 106.1 -23.8 -1.817 -1.438 -1.960
H -182.1 233.0 -9.4 1.786 1.752 -1.803
H 29.6 123.9 301.5 -1.268 1.170 -0.153
H -101.4 243.6 298.8 -3.757 4.444 4.562
H 13.7 241.1 168.7 -1.013 -0.544 0.902
H -42.0 -231.1 64.0 -0.451 -0.531 1.027